Enthalpies of isomers of C21H30N2S (calculated, isolated molecules, 298.15 K, from a machine-learned potential, ±4 kJ/mol):

isomer                                                       enthalpy above the lowest of these (kJ/mol)
S[C@@]1(/C=C/c2ccccc2)C[N@@]1CC[C@H]1CC[C@@H]2CCCC[C@@H]2N1  117
C(=N\[C@@H]1CS[C@@H]2[C@@H](Cc3ccccc3)CCN[C@@H]21)/C1CCCCC1  0